**Isomers (computed, isolated molecules, 298.15 K)**

**C11H14 (±0.2 kcal/mol)**

isomer: relative enthalpy (kcal/mol)
C#C[C@@H]1C[C@@H]1/C=C/C1CCC1: 0.0
C#C[C@@H]1C[C@H]1/C=C/C1CCC1: 0.6
C#C[C@@H]1C[C@@H]1/C=C\C1CCC1: 1.3
C#C[C@@H]1C[C@H]1/C=C\C1CCC1: 1.7

**C9H16N6O (±0.7 kcal/mol)**

N[C@@H](NC(=O)N[C@@H]1CCCN1)c1cc[nH]n1: 0.0
O=C(Nc1nnn[nH]1)NC1CCCCCC1: 11.9
CCO/C(=N/c1cnn[nH]1)C1NCCCN1: 43.3
C1CN[C@@]2(Nc3nnon3)CCNC[C@@H]2C1: 63.5
N#CNC[C@]1(NO)CC[C@@](C#N)(NN)CC1: 74.4

**C12H11N5O6S (±0.3 kcal/mol)**

O=C(C/C=N/O)Nc1ccc2nncc(S(=O)(=O)C[N+](=O)[O-])c2c1: 0.0
O=C(C/C=N\O)Nc1ccc2nncc(S(=O)(=O)C[N+](=O)[O-])c2c1: 0.4

**C10H19NO3 (±0.2 kcal/mol)**

CCCCO[C@@H]1CCC[C@@H](/C=N/O)O1: 0.0
CCCCO[C@@H]1CCC[C@H](/C=N\O)O1: 1.1
CCCCO[C@@H]1CCC[C@H](/C=N/O)O1: 1.6
CCCCO[C@@H]1CCC[C@@H](/C=N\O)O1: 1.9

**C4H8FNO (±0.17 kcal/mol)**

OCC/C=N/CF: 0.0
OCC/C=N\CF: 7.6

**C9H16N2S (±0.5 kcal/mol)**

C1C[C@@]23NCC[C@@H]2CCS[C@H]3N1: 0.0
CCCC[C@@H](C)c1cc(S)[nH]n1: 1.4
C1CN[C@@H]2N[C@@H]3CC[C@@H]3[C@H]2SC1: 22.4
S=C(NC1CCC1)NC1CCC1: 23.8

**C12H14O3 (±0.7 kcal/mol)**

COC(=O)/C=C(\O)Cc1ccc(C)cc1: 0.0
CC(=O)C/C=C(\O)COc1ccccc1: 26.2

**C7H10F3NO (±0.2 kcal/mol)**

FC(F)(F)O/C=N/CC1CCC1: 0.0
FC(F)(F)O/C=N\CC1CCC1: 0.2